# Isomers, calculated (gas phase, 298.15 K, from a machine-learned potential, ±2 kJ/mol)

## C13H20O2

| isomer | relative enthalpy (kJ/mol) |
| --- | --- |
| C=C[C@@H](CC(C)=O)OC/C=C/C1CCC1 | 226.5 |
| C=C[C@@H]1C[C@@H](C(=O)C2CCC2)C[C@H]1CO | 135.2 |
| COc1ccc(COCC(C)(C)C)cc1 | 56.3 |
| COC(CC(C)C)(OC)c1ccccc1 | 47.8 |
| Cc1ccc(COCOCC(C)C)cc1 | 40.1 |
| COc1ccc(C[C@@H](CO)C(C)C)cc1 | 39.6 |
| COc1ccc([C@@H](CO)CC(C)C)cc1 | 29.1 |
| CO[C@@](O)(CCc1ccccc1)C(C)C | 0.0 |

## C8H6S2

| isomer | relative enthalpy (kJ/mol) |
| --- | --- |
| 2-(2-thienyl)thiophene, c1csc(-c2cccs2)c1 | 6.9 |
| Sc1ccc2cscc2c1 | 0.0 |